# Torsional profiles (calculated, isolated molecules, the rest relaxed at each angle, atoms numbered as in the SMILES, hydrogens last, from a machine-learned potential, ±0.4 kJ/mol)

## C[C@@H](F)c1ccco1

| C1-C2-C4-C5 angle (degrees) | torsional energy (kJ/mol) |
| --- | --- |
| 0 | 1.3 |
| 60 | 15.5 |
| 120 | 0.9 |
| 180 | 6.2 |
| 240 | 2.7 |
| 300 | 4.8 |

## O=CCc1ccncc1

| O1-C2-C3-C4 angle (degrees) | torsional energy (kJ/mol) |
| --- | --- |
| 0 | 2.0 |
| 60 | 5.6 |
| 120 | 0.0 |
| 180 | 3.4 |
| 240 | 0.0 |
| 300 | 5.6 |

## N/C=C/C=C/F

| C2-C3-C4-C5 angle (degrees) | torsional energy (kJ/mol) |
| --- | --- |
| 0 | 16.6 |
| 60 | 11.9 |
| 120 | 20.7 |
| 180 | 0.0 |
| 240 | 20.7 |
| 300 | 11.9 |

## COC(=O)c1cccc2ccccc12

| O2-C3-C5-C6 angle (degrees) | torsional energy (kJ/mol) |
| --- | --- |
| 0 | 0.3 |
| 60 | 7.5 |
| 120 | 9.2 |
| 180 | 6.3 |
| 240 | 9.2 |
| 300 | 7.5 |

## NC(=O)C=C=O

| N1-C2-C4-C5 angle (degrees) | torsional energy (kJ/mol) |
| --- | --- |
| 0 | 5.5 |
| 60 | 15.8 |
| 120 | 21.0 |
| 180 | 0.0 |
| 240 | 21.0 |
| 300 | 15.8 |

## COCN=C=O

| C1-O2-C3-N4 angle (degrees) | torsional energy (kJ/mol) |
| --- | --- |
| 0 | 25.4 |
| 60 | 0.8 |
| 120 | 11.1 |
| 180 | 5.5 |
| 240 | 11.1 |
| 300 | 0.8 |